Computed conformers (gas phase, atoms numbered as in the SMILES, hydrogens last, from a machine-learned potential, ±0.4 kJ/mol):

**CC(=O)C[C@@H](CC=O)OC(C)=O**

conformer,shape,ΔE (kJ/mol)
1,C1-C2-C4-C5 170°; C2-C4-C5-C6 71°; C4-C5-C6-C7 -173°; C5-C6-C7-O8 8°; C4-C5-O9-C10 82°,0.0
2,C1-C2-C4-C5 94°; C2-C4-C5-C6 77°; C4-C5-C6-C7 -168°; C5-C6-C7-O8 8°; C4-C5-O9-C10 82°,0.7
3,C1-C2-C4-C5 -108°; C2-C4-C5-C6 -62°; C4-C5-C6-C7 -69°; C5-C6-C7-O8 -4°; C4-C5-O9-C10 80°,2.6
4,C1-C2-C4-C5 -159°; C2-C4-C5-C6 81°; C4-C5-C6-C7 -57°; C5-C6-C7-O8 101°; C4-C5-O9-C10 158°,3.3
5,C1-C2-C4-C5 -159°; C2-C4-C5-C6 62°; C4-C5-C6-C7 56°; C5-C6-C7-O8 -81°; C4-C5-O9-C10 156°,3.6

**CC(=O)C[C@@H](CNC(C)=O)OC(C)=O**

conformer,shape,ΔE (kJ/mol)
1,C1-C2-C4-C5 -163°; C2-C4-C5-C6 67°; C4-C5-C6-N7 62°; C5-C6-N7-C8 -94°; C6-N7-C8-C9 -178°,0.0
2,C1-C2-C4-C5 -162°; C2-C4-C5-C6 68°; C4-C5-C6-N7 61°; C5-C6-N7-C8 -92°; C6-N7-C8-C9 -178°,1.1
3,C1-C2-C4-C5 -84°; C2-C4-C5-C6 -57°; C4-C5-C6-N7 66°; C5-C6-N7-C8 90°; C6-N7-C8-C9 -177°; hydrogen bond N7-H···O3 2.26 Å,3.1
4,C1-C2-C4-C5 168°; C2-C4-C5-C6 175°; C4-C5-C6-N7 -175°; C5-C6-N7-C8 -177°; C6-N7-C8-C9 -180°; hydrogen bond N7-H···O14 2.07 Å,5.6
5,C1-C2-C4-C5 50°; C2-C4-C5-C6 66°; C4-C5-C6-N7 -171°; C5-C6-N7-C8 77°; C6-N7-C8-C9 -175°,7.0

**CC(=O)C[C@@H](CO)OC(C)=O**

conformer,shape,ΔE (kJ/mol)
1,C1-C2-C4-C5 -151°; C2-C4-C5-C6 60°; C4-C5-C6-O7 29°; C5-C6-O7-H20 62°; C4-C5-O8-C9 -72°; hydrogen bond O7-H···O11 1.92 Å,0.0
2,C1-C2-C4-C5 100°; C2-C4-C5-C6 56°; C4-C5-C6-O7 43°; C5-C6-O7-H20 -78°; C4-C5-O8-C9 81°; hydrogen bond O7-H···O3 2.08 Å,1.9
3,C1-C2-C4-C5 163°; C2-C4-C5-C6 176°; C4-C5-C6-O7 -162°; C5-C6-O7-H20 -26°; C4-C5-O8-C9 153°; hydrogen bond O7-H···O11 1.91 Å,2.9
4,C1-C2-C4-C5 99°; C2-C4-C5-C6 55°; C4-C5-C6-O7 44°; C5-C6-O7-H20 -78°; C4-C5-O8-C9 157°; hydrogen bond O7-H···O3 2.09 Å,4.0
5,C1-C2-C4-C5 91°; C2-C4-C5-C6 79°; C4-C5-C6-O7 -72°; C5-C6-O7-H20 67°; C4-C5-O8-C9 80°; hydrogen bond O7-H···O3 2.02 Å,4.2

**CC(=O)C[C@@H](CP(C)C)OC(C)=O**

conformer,shape,ΔE (kJ/mol)
1,C1-C2-C4-C5 164°; C2-C4-C5-C6 172°; C4-C5-C6-P7 61°; C5-C6-P7-C8 -175°; C4-C5-O10-C11 154°,0.0
2,C1-C2-C4-C5 178°; C2-C4-C5-C6 74°; C4-C5-C6-P7 -171°; C5-C6-P7-C8 74°; C4-C5-O10-C11 82°,0.4
3,C1-C2-C4-C5 176°; C2-C4-C5-C6 74°; C4-C5-C6-P7 -158°; C5-C6-P7-C8 65°; C4-C5-O10-C11 82°,2.3
4,C1-C2-C4-C5 163°; C2-C4-C5-C6 177°; C4-C5-C6-P7 -61°; C5-C6-P7-C8 -159°; C4-C5-O10-C11 153°,3.6

**CC(=O)C[C@@H](Cc1ccc(F)cc1)OC(C)=O**

conformer,shape,ΔE (kJ/mol)
1,C1-C2-C4-C5 -168°; C2-C4-C5-C6 62°; C4-C5-C6-C7 46°; C5-C6-C7-C8 -101°; C4-C5-O14-C15 78°,0.0
2,C1-C2-C4-C5 168°; C2-C4-C5-C6 172°; C4-C5-C6-C7 -69°; C5-C6-C7-C8 -71°; C4-C5-O14-C15 152°,0.7
3,C1-C2-C4-C5 -101°; C2-C4-C5-C6 -63°; C4-C5-C6-C7 -69°; C5-C6-C7-C8 98°; C4-C5-O14-C15 155°,0.8
4,C1-C2-C4-C5 178°; C2-C4-C5-C6 74°; C4-C5-C6-C7 -173°; C5-C6-C7-C8 -94°; C4-C5-O14-C15 80°,1.0
5,C1-C2-C4-C5 -145°; C2-C4-C5-C6 91°; C4-C5-C6-C7 -56°; C5-C6-C7-C8 111°; C4-C5-O14-C15 157°,5.0

**CC(=O)C[C@@H](OC(C)=O)[Si](C)(C)C**

conformer,shape,ΔE (kJ/mol)
1,C1-C2-C4-C5 83°; C2-C4-C5-O6 60°; C4-C5-O6-C7 -92°; C5-O6-C7-C8 173°; C4-C5-Si10-C11 62°,0.0
2,C1-C2-C4-C5 -166°; C2-C4-C5-O6 65°; C4-C5-O6-C7 -140°; C5-O6-C7-C8 174°; C4-C5-Si10-C11 -52°,3.0
3,C1-C2-C4-C5 77°; C2-C4-C5-O6 -69°; C4-C5-O6-C7 -80°; C5-O6-C7-C8 179°; C4-C5-Si10-C11 167°,3.6
4,C1-C2-C4-C5 170°; C2-C4-C5-O6 162°; C4-C5-O6-C7 -79°; C5-O6-C7-C8 -179°; C4-C5-Si10-C11 -70°,4.7
5,C1-C2-C4-C5 84°; C2-C4-C5-O6 -71°; C4-C5-O6-C7 -120°; C5-O6-C7-C8 179°; C4-C5-Si10-C11 50°,6.3